Calculated positions (Å), relaxed positions (Å), forces (eV/Å, ±0.009) and work on the way back, half of force times distance (eV), distorted molecules. Atoms in the order of the SMILES, hydrogens last

FC(F)(F)OC1COOC1

atom	x (Å)	y (Å)	z (Å)	x0 (Å)	y0 (Å)	z0 (Å)	Fx (eV/Å)	Fy (eV/Å)	Fz (eV/Å)	work (eV)
F1	1.623	0.267	1.893	1.623	0.267	1.893	-0.413	-0.382	0.356	0.000
C2	0.739	-0.739	1.844	0.739	-0.739	1.844	-0.751	-0.320	1.980	0.000
F3	0.216	-0.958	3.178	0.264	-0.938	3.056	1.384	0.578	-3.527	0.254
F4	1.427	-1.826	1.477	1.427	-1.826	1.477	-0.362	0.277	0.498	0.000
O5	-0.287	-0.482	1.023	-0.287	-0.482	1.023	0.073	-0.182	0.754	0.000
C6	0.076	-0.169	-0.330	0.076	-0.169	-0.330	0.077	0.053	-0.111	0.000
C7	-1.129	-0.500	-1.212	-1.129	-0.500	-1.212	-0.004	-0.010	-0.016	0.000
O8	-1.293	0.636	-2.045	-1.293	0.636	-2.045	0.016	-0.010	0.029	0.000
O9	-1.031	1.726	-1.115	-1.031	1.726	-1.115	0.016	-0.018	0.000	0.000
C10	0.221	1.330	-0.579	0.221	1.330	-0.579	-0.018	0.038	0.025	0.000
H11	0.972	-0.724	-0.599	0.972	-0.724	-0.599	0.008	-0.009	0.004	0.000
H12	-2.002	-0.653	-0.578	-2.002	-0.653	-0.578	-0.011	-0.003	0.008	0.000
H13	-0.972	-1.349	-1.873	-0.972	-1.349	-1.873	-0.007	0.012	0.013	0.000
H14	1.017	1.527	-1.299	1.017	1.527	-1.299	-0.001	-0.012	0.001	0.000
H15	0.375	1.896	0.335	0.375	1.896	0.335	-0.007	-0.011	-0.014	0.000

Sum of the work: 0.254 eV. Energy above the relaxed shape: 0.289 eV

CC(=O)N[C@H]1N[C@H]1c1ccc(C(F)(F)F)cc1

atom	x (Å)	y (Å)	z (Å)	x0 (Å)	y0 (Å)	z0 (Å)	Fx (eV/Å)	Fy (eV/Å)	Fz (eV/Å)	work (eV)
C1	-0.062	1.358	-2.894	-0.062	1.358	-2.894	0.018	0.004	-0.014	0.000
C2	-1.020	0.337	-2.340	-1.020	0.337	-2.340	0.006	0.003	-0.006	0.000
O3	-2.163	0.612	-2.017	-2.163	0.612	-2.017	-0.001	-0.003	0.001	0.000
N4	-0.531	-0.929	-2.210	-0.531	-0.929	-2.210	-0.047	0.006	0.014	0.000
C5	-1.286	-1.905	-1.499	-1.286	-1.905	-1.499	0.000	-0.017	-0.011	0.000
N6	-0.467	-2.908	-0.843	-0.467	-2.908	-0.843	-0.021	-0.044	-0.009	0.000
C7	-1.224	-1.951	-0.016	-1.224	-1.951	-0.016	0.124	-0.117	-0.031	0.000
C8	-0.432	-0.934	0.725	-0.432	-0.934	0.725	-1.359	0.951	0.006	0.000
C9	-1.125	0.279	1.070	-1.043	0.265	1.091	6.721	-1.054	1.700	0.301
C10	-0.321	1.244	1.760	-0.321	1.244	1.760	-1.482	-0.522	-0.705	0.000
C11	1.017	1.023	2.067	1.017	1.023	2.067	-0.195	-0.228	-0.157	0.000
C12	1.823	2.091	2.742	1.823	2.091	2.742	-0.071	0.061	0.036	0.000
F13	2.512	2.827	1.855	2.512	2.827	1.855	0.003	-0.007	-0.003	0.000
F14	1.055	2.940	3.434	1.055	2.940	3.434	0.032	-0.013	-0.010	0.000
F15	2.720	1.579	3.593	2.720	1.579	3.593	-0.012	-0.009	-0.022	0.000
C16	1.636	-0.169	1.703	1.636	-0.169	1.703	0.004	0.002	0.014	0.000
C17	0.910	-1.144	1.032	0.910	-1.144	1.032	-0.211	0.286	0.069	0.000
H18	0.829	0.910	-3.329	0.829	0.910	-3.329	-0.017	0.003	0.006	0.000
H19	0.235	2.019	-2.081	0.235	2.019	-2.081	0.001	-0.002	0.004	0.000
H20	-0.576	1.954	-3.642	-0.576	1.954	-3.642	-0.002	-0.002	0.005	0.000
H21	0.451	-1.106	-2.319	0.451	-1.106	-2.319	0.033	0.000	-0.006	0.000
H22	-2.209	-2.199	-1.978	-2.209	-2.199	-1.978	0.009	0.000	0.003	0.000
H23	-0.924	-3.811	-0.861	-0.924	-3.811	-0.861	0.002	0.004	-0.013	0.000
H24	-2.114	-2.316	0.480	-2.114	-2.316	0.480	-0.009	-0.004	0.006	0.000
H25	-2.076	0.440	0.826	-2.076	0.440	0.826	-3.606	0.625	-0.928	0.000
H26	-0.793	2.174	2.040	-0.793	2.174	2.040	0.109	0.089	0.074	0.000
H27	2.675	-0.334	1.949	2.675	-0.334	1.949	0.006	-0.001	-0.001	0.000
H28	1.378	-2.071	0.734	1.378	-2.071	0.734	-0.038	-0.015	-0.020	0.000

Sum of the work: 0.301 eV. Energy above the relaxed shape: 0.290 eV

F[C@H](CS)C(F)(F)F

atom	x (Å)	y (Å)	z (Å)	x0 (Å)	y0 (Å)	z0 (Å)	Fx (eV/Å)	Fy (eV/Å)	Fz (eV/Å)	work (eV)
F1	0.359	0.035	1.602	0.359	0.035	1.602	0.045	-0.053	0.064	0.000
C2	0.471	0.023	0.230	0.471	0.023	0.230	-0.556	0.402	-0.402	0.000
C3	-0.707	0.741	-0.384	-0.707	0.741	-0.384	0.082	0.095	0.052	0.000
S4	-0.718	2.502	0.022	-0.718	2.502	0.022	-0.029	0.026	-0.012	0.000
C5	0.546	-1.435	-0.198	0.546	-1.435	-0.198	-6.577	4.603	-3.457	0.000
F6	-0.565	-2.102	0.111	-0.565	-2.102	0.111	-1.179	-0.148	-0.088	0.000
F7	1.448	-1.978	0.310	1.571	-2.053	0.379	8.592	-5.127	4.909	0.890
F8	0.714	-1.504	-1.523	0.714	-1.504	-1.523	-0.357	0.227	-1.102	0.000
H9	1.414	0.501	-0.043	1.414	0.501	-0.043	-0.014	-0.015	0.015	0.000
H10	-0.637	0.685	-1.469	-0.637	0.685	-1.469	0.001	-0.007	0.003	0.000
H11	-1.635	0.267	-0.073	-1.635	0.267	-0.073	-0.003	-0.006	0.008	0.000
H12	-0.813	2.339	1.345	-0.813	2.339	1.345	-0.004	0.003	0.009	0.000

Sum of the work: 0.890 eV. Energy above the relaxed shape: 0.749 eV